Enthalpies of isomers of C7H10O2, computed (isolated molecules, 298.15 K, ±0.018 eV):

isomer	relative enthalpy (eV)
C=C(C)/C=C/[C@H](O)C=O	1.132
O=C[C@H]1CCCCC1=O	0.000
C=C(CC(C)=O)[C@H]1CO1	1.638